Enthalpies of homolysis (computed, gas phase, 298.15 K, ±0.6 kcal/mol)

CS(=O)(=O)c1cccc(OCC#N)c1

bond  radicals formed                                     enthalpy of homolysis (kcal/mol)
C-O   CS(=O)(=O)c1cccc([O])c1 + [CH2]C#N                  57.3
C-S   methyl radical, [CH3] + N#CCOc1cccc([S](=O)=O)c1    72.7
C-S   C[S](=O)=O + N#CCOc1c[c]ccc1                        83.5
C-H   CS(=O)(=O)c1cccc(O[CH]C#N)c1 + hydrogen atom, [H]   89.3
C-O   CS(=O)(=O)c1c[c]ccc1 + N#CC[O]                      103.3
C-H   [CH2]S(=O)(=O)c1cccc(OCC#N)c1 + hydrogen atom, [H]  104.4
C-H   CS(=O)(=O)c1c[c]cc(OCC#N)c1 + hydrogen atom, [H]    113.4
C-C   [CH2]Oc1cccc(S(C)(=O)=O)c1 + [C]#N                  113.6
C-H   CS(=O)(=O)c1[c]c(OCC#N)ccc1 + hydrogen atom, [H]    113.8
C-H   CS(=O)(=O)c1cc[c]c(OCC#N)c1 + hydrogen atom, [H]    113.9
C-H   CS(=O)(=O)c1[c]ccc(OCC#N)c1 + hydrogen atom, [H]    115.8

CS(=O)(=O)c1cccc(OCC(N)=O)c1

bond  radicals formed                                        enthalpy of homolysis (kcal/mol)
C-O   CS(=O)(=O)c1cccc([O])c1 + [CH2]C(N)=O                  65.6
C-S   methyl radical, [CH3] + NC(=O)COc1cccc([S](=O)=O)c1    71.9
C-S   C[S](=O)=O + NC(=O)COc1c[c]ccc1                        82.6
C-C   [CH2]Oc1cccc(S(C)(=O)=O)c1 + N[C]=O                    85.1
C-H   CS(=O)(=O)c1cccc(O[CH]C(N)=O)c1 + hydrogen atom, [H]   91.4
C-N   CS(=O)(=O)c1cccc(OC[C]=O)c1 + amino radical, [NH2]     100.6
C-O   CS(=O)(=O)c1c[c]ccc1 + NC(=O)C[O]                      101.0
C-H   [CH2]S(=O)(=O)c1cccc(OCC(N)=O)c1 + hydrogen atom, [H]  104.4
C-H   CS(=O)(=O)c1c[c]cc(OCC(N)=O)c1 + hydrogen atom, [H]    113.2
C-H   CS(=O)(=O)c1cc[c]c(OCC(N)=O)c1 + hydrogen atom, [H]    113.3
C-H   CS(=O)(=O)c1[c]c(OCC(N)=O)ccc1 + hydrogen atom, [H]    114.3
N-H   CS(=O)(=O)c1cccc(OCC([NH])=O)c1 + hydrogen atom, [H]   114.6
C-H   CS(=O)(=O)c1[c]ccc(OCC(N)=O)c1 + hydrogen atom, [H]    115.5

CS(=O)(=O)c1cccc(OCC2CC2)c1

bond  radicals formed                                       enthalpy of homolysis (kcal/mol)
C-O   CS(=O)(=O)c1cccc([O])c1 + [CH2]C1CC1                  67.7
C-S   methyl radical, [CH3] + O=[S](=O)c1cccc(OCC2CC2)c1    71.7
C-S   C[S](=O)=O + [c]1cccc(OCC2CC2)c1                      83.5
C-H   CS(=O)(=O)c1cccc(O[CH]C2CC2)c1 + hydrogen atom, [H]   95.1
C-C   [CH2]Oc1cccc(S(C)(=O)=O)c1 + [CH]1CC1                 98.0
C-O   CS(=O)(=O)c1c[c]ccc1 + [O]CC1CC1                      102.7
C-H   [CH2]S(=O)(=O)c1cccc(OCC2CC2)c1 + hydrogen atom, [H]  104.3
C-H   CS(=O)(=O)c1cccc(OC[C]2CC2)c1 + hydrogen atom, [H]    107.9
C-H   CS(=O)(=O)c1cccc(OCC2[CH]C2)c1 + hydrogen atom, [H]   109.1
C-H   CS(=O)(=O)c1c[c]cc(OCC2CC2)c1 + hydrogen atom, [H]    113.0
C-H   CS(=O)(=O)c1cc[c]c(OCC2CC2)c1 + hydrogen atom, [H]    113.4
C-H   CS(=O)(=O)c1[c]c(OCC2CC2)ccc1 + hydrogen atom, [H]    114.3
C-H   CS(=O)(=O)c1[c]ccc(OCC2CC2)c1 + hydrogen atom, [H]    115.4

CS(=O)(=O)c1cccc(OCCO)c1

bond  radicals formed                                       enthalpy of homolysis (kcal/mol)
C-O   CS(=O)(=O)c1cccc([O])c1 + [CH2]CO                     71.1
C-S   methyl radical, [CH3] + O=[S](=O)c1cccc(OCCO)c1       71.8
C-S   C[S](=O)=O + OCCOc1c[c]ccc1                           83.0
C-C   [CH2]Oc1cccc(S(C)(=O)=O)c1 + [CH2]O                   86.5
C-O   [CH2]COc1cccc(S(C)(=O)=O)c1 + hydroxyl radical, [OH]  95.6
C-H   CS(=O)(=O)c1cccc(OC[CH]O)c1 + hydrogen atom, [H]      95.7
C-H   CS(=O)(=O)c1cccc(O[CH]CO)c1 + hydrogen atom, [H]      98.0
C-O   CS(=O)(=O)c1c[c]ccc1 + [O]CCO                         102.8
C-H   [CH2]S(=O)(=O)c1cccc(OCCO)c1 + hydrogen atom, [H]     104.3
O-H   CS(=O)(=O)c1cccc(OCC[O])c1 + hydrogen atom, [H]       107.1
C-H   CS(=O)(=O)c1c[c]cc(OCCO)c1 + hydrogen atom, [H]       113.2
C-H   CS(=O)(=O)c1cc[c]c(OCCO)c1 + hydrogen atom, [H]       113.4
C-H   CS(=O)(=O)c1[c]c(OCCO)ccc1 + hydrogen atom, [H]       114.6
C-H   CS(=O)(=O)c1[c]ccc(OCCO)c1 + hydrogen atom, [H]       115.3

CS(=O)(=O)c1cccc(OCCl)c1

bond  radicals formed                                    enthalpy of homolysis (kcal/mol)
C-O   CS(=O)(=O)c1cccc([O])c1 + [CH2]Cl                  68.1
C-S   methyl radical, [CH3] + O=[S](=O)c1cccc(OCCl)c1    72.2
C-Cl  [CH2]Oc1cccc(S(C)(=O)=O)c1 + chlorine atom, [Cl]   82.8
C-S   C[S](=O)=O + ClCOc1c[c]ccc1                        83.2
C-H   CS(=O)(=O)c1cccc(O[CH]Cl)c1 + hydrogen atom, [H]   97.3
C-O   CS(=O)(=O)c1c[c]ccc1 + [O]CCl                      100.7
C-H   [CH2]S(=O)(=O)c1cccc(OCCl)c1 + hydrogen atom, [H]  104.4
C-H   CS(=O)(=O)c1c[c]cc(OCCl)c1 + hydrogen atom, [H]    113.4
C-H   CS(=O)(=O)c1cc[c]c(OCCl)c1 + hydrogen atom, [H]    113.9
C-H   CS(=O)(=O)c1[c]c(OCCl)ccc1 + hydrogen atom, [H]    114.3
C-H   CS(=O)(=O)c1[c]ccc(OCCl)c1 + hydrogen atom, [H]    115.6

CS(=O)(=O)c1cccc(OCF)c1

bond  radicals formed                                   enthalpy of homolysis (kcal/mol)
C-S   methyl radical, [CH3] + O=[S](=O)c1cccc(OCF)c1    72.2
C-O   CS(=O)(=O)c1cccc([O])c1 + [CH2]F                  76.0
C-S   C[S](=O)=O + FCOc1c[c]ccc1                        83.0
C-O   CS(=O)(=O)c1c[c]ccc1 + [O]CF                      99.0
C-H   CS(=O)(=O)c1cccc(O[CH]F)c1 + hydrogen atom, [H]   100.5
C-H   [CH2]S(=O)(=O)c1cccc(OCF)c1 + hydrogen atom, [H]  104.4
C-H   CS(=O)(=O)c1c[c]cc(OCF)c1 + hydrogen atom, [H]    113.3
C-H   CS(=O)(=O)c1cc[c]c(OCF)c1 + hydrogen atom, [H]    114.2
C-H   CS(=O)(=O)c1[c]c(OCF)ccc1 + hydrogen atom, [H]    114.9
C-H   CS(=O)(=O)c1[c]ccc(OCF)c1 + hydrogen atom, [H]    115.6
C-F   [CH2]Oc1cccc(S(C)(=O)=O)c1 + fluorine atom, [F]   115.6

CS(=O)(=O)c1cccc(OCN)c1

bond  radicals formed                                    enthalpy of homolysis (kcal/mol)
C-O   CS(=O)(=O)c1cccc([O])c1 + [CH2]N                   68.0
C-S   methyl radical, [CH3] + NCOc1cccc([S](=O)=O)c1     71.7
C-S   C[S](=O)=O + NCOc1c[c]ccc1                         83.2
C-N   [CH2]Oc1cccc(S(C)(=O)=O)c1 + amino radical, [NH2]  89.8
C-H   CS(=O)(=O)c1cccc(O[CH]N)c1 + hydrogen atom, [H]    96.8
C-O   CS(=O)(=O)c1c[c]ccc1 + NC[O]                       102.3
N-H   CS(=O)(=O)c1cccc(OC[NH])c1 + hydrogen atom, [H]    103.2
C-H   [CH2]S(=O)(=O)c1cccc(OCN)c1 + hydrogen atom, [H]   104.3
C-H   CS(=O)(=O)c1cc[c]c(OCN)c1 + hydrogen atom, [H]     112.5
C-H   CS(=O)(=O)c1[c]c(OCN)ccc1 + hydrogen atom, [H]     112.9
C-H   CS(=O)(=O)c1c[c]cc(OCN)c1 + hydrogen atom, [H]     113.0
C-H   CS(=O)(=O)c1[c]ccc(OCN)c1 + hydrogen atom, [H]     115.4

CS(=O)(=O)c1cccc(OCS)c1

bond  radicals formed                                      enthalpy of homolysis (kcal/mol)
C-O   CS(=O)(=O)c1cccc([O])c1 + [CH2]S                     63.1
C-S   methyl radical, [CH3] + O=[S](=O)c1cccc(OCS)c1       72.1
C-S   [CH2]Oc1cccc(S(C)(=O)=O)c1 + sulfanyl radical, [SH]  72.9
C-S   C[S](=O)=O + SCOc1c[c]ccc1                           83.6
S-H   CS(=O)(=O)c1cccc(OC[S])c1 + hydrogen atom, [H]       87.3
C-H   CS(=O)(=O)c1cccc(O[CH]S)c1 + hydrogen atom, [H]      95.1
C-O   CS(=O)(=O)c1c[c]ccc1 + [O]CS                         101.6
C-H   [CH2]S(=O)(=O)c1cccc(OCS)c1 + hydrogen atom, [H]     104.4
C-H   CS(=O)(=O)c1c[c]cc(OCS)c1 + hydrogen atom, [H]       113.2
C-H   CS(=O)(=O)c1cc[c]c(OCS)c1 + hydrogen atom, [H]       113.4
C-H   CS(=O)(=O)c1[c]c(OCS)ccc1 + hydrogen atom, [H]       113.4
C-H   CS(=O)(=O)c1[c]ccc(OCS)c1 + hydrogen atom, [H]       115.6